**Calculated conformers (isolated molecules, atoms numbered as in the SMILES, hydrogens last, ±0.1 kcal/mol)**

C=C(B(O)OCBr)c1ccc(C)c(O)c1NC(C)=O

conformer: shape | relative energy (kcal/mol)
1: C1-C2-B3-O4 -168°; C2-B3-O4-H22 -2°; C2-B3-O5-C6 178°; B3-O5-C6-Br7 -87°; C1-C2-C8-C9 57°; hydrogen bond O14-H···O19 1.69 Å | 0.00
2: C1-C2-B3-O4 -168°; C2-B3-O4-H22 -14°; C2-B3-O5-C6 175°; B3-O5-C6-Br7 -83°; C1-C2-C8-C9 54°; hydrogen bond O4-H···O19 1.99 Å | 5.18
3: C1-C2-B3-O4 -11°; C2-B3-O4-H22 -167°; C2-B3-O5-C6 -168°; B3-O5-C6-Br7 -74°; C1-C2-C8-C9 -50° | 7.17
4: C1-C2-B3-O4 69°; C2-B3-O4-H22 10°; C2-B3-O5-C6 0°; B3-O5-C6-Br7 -99°; C1-C2-C8-C9 63° | 10.59
5: C1-C2-B3-O4 -130°; C2-B3-O4-H22 -180°; C2-B3-O5-C6 23°; B3-O5-C6-Br7 106°; C1-C2-C8-C9 124° | 10.93

N#Cc1ccc(C/C(Br)=N\O)cc1

1: C5-C6-C7-C8 108°; C6-C7-C8-Br9 -78°; C8-N10-O11-H18 177° | 0.00
2: C5-C6-C7-C8 -116°; C6-C7-C8-Br9 76°; C8-N10-O11-H18 -177° | 0.03
3: C5-C6-C7-C8 -84°; C6-C7-C8-Br9 -10°; C8-N10-O11-H18 -179° | 1.66